Calculated bond dissociation enthalpies of CC(C)(C)C(O)S (gas phase, 298.15 K, machine-learned potential, ±0.019 eV):

bond: radicals formed | bond dissociation enthalpy (eV)
C-S: CC(C)(C)[CH]O + [SH] (sulfanyl radical) | 3.157
C-C: C[C](C)C (tert-butyl radical) + O[CH]S | 3.526
C-C: [CH3] (methyl radical) + C[C](C)C(O)S | 3.711
S-H: CC(C)(C)C(O)[S] + [H] (hydrogen atom) | 3.790
C-O: CC(C)(C)[CH]S + [OH] (hydroxyl radical) | 3.964
C-H: CC(C)(C)[C](O)S + [H] (hydrogen atom) | 3.996
C-H: [CH2]C(C)(C)C(O)S + [H] (hydrogen atom) | 4.432
O-H: CC(C)(C)C([O])S + [H] (hydrogen atom) | 4.474